Computed bond dissociation enthalpies (isolated molecules, 298.15 K, machine-learned potential, ±0.5 kcal/mol)

C=Cc1ccc2cccc(C(F)(F)F)c2c1:

| bond | radicals formed | bond dissociation enthalpy (kcal/mol) |
| --- | --- | --- |
| C-C | vinyl radical, [CH]=C + FC(F)(F)c1cccc2cc[c]cc12 | 116.8 |
| C-C | C=Cc1ccc2ccc[c]c2c1 + F[C](F)F | 109.8 |
| C-F | C=Cc1ccc2cccc([C](F)F)c2c1 + fluorine atom, [F] | 118.1 |
| C-H | [CH]=Cc1ccc2cccc(C(F)(F)F)c2c1 + hydrogen atom, [H] | 110.9 |
| C-H | C=[C]c1ccc2cccc(C(F)(F)F)c2c1 + hydrogen atom, [H] | 102.6 |
| C-H | C=Cc1[c]cc2cccc(C(F)(F)F)c2c1 + hydrogen atom, [H] | 112.4 |
| C-H | C=Cc1c[c]c2cccc(C(F)(F)F)c2c1 + hydrogen atom, [H] | 113.2 |
| C-H | C=Cc1ccc2[c]ccc(C(F)(F)F)c2c1 + hydrogen atom, [H] | 113.3 |
| C-H | C=Cc1ccc2c[c]cc(C(F)(F)F)c2c1 + hydrogen atom, [H] | 113.6 |
| C-H | C=Cc1ccc2cc[c]c(C(F)(F)F)c2c1 + hydrogen atom, [H] | 113.9 |
| C-H | C=Cc1[c]c2c(C(F)(F)F)cccc2cc1 + hydrogen atom, [H] | 113.2 |

C#CCC=CC(C)C:

| bond | radicals formed | bond dissociation enthalpy (kcal/mol) |
| --- | --- | --- |
| C-C | [C]#C + [CH2]C=CC(C)C | 110.3 |
| C-C | C#C[CH2] + [CH]=CC(C)C | 89.6 |
| C-C | [CH]=CCC#C + isopropyl radical, C[CH]C | 100.3 |
| C-C | C#CCC=C[CH]C + methyl radical, [CH3] | 74.8 |
| C-H | [C]#CCC=CC(C)C + hydrogen atom, [H] | 133.7 |
| C-H | C#C[CH]C=CC(C)C + hydrogen atom, [H] | 78.6 |
| C-H | C#CC[C]=CC(C)C + hydrogen atom, [H] | 109.7 |
| C-H | C#CCC=[C]C(C)C + hydrogen atom, [H] | 109.1 |
| C-H | C#CCC=C[C](C)C + hydrogen atom, [H] | 83.5 |
| C-H | C#CCC=CC([CH2])C + hydrogen atom, [H] | 101.9 |

NCCC(CBr)C(N)=O:

| bond | radicals formed | bond dissociation enthalpy (kcal/mol) |
| --- | --- | --- |
| C-N | amino radical, [NH2] + [CH2]CC(CBr)C(N)=O | 87.7 |
| C-C | [CH2]N + [CH2]C(CBr)C(N)=O | 84.7 |
| C-C | [CH2]CN + NC(=O)[CH]CBr | 85.3 |
| C-C | NCC[CH]C(N)=O + [CH2]Br | 85.2 |
| C-Br | [CH2]C(CCN)C(N)=O + bromine atom, [Br] | 71.6 |
| C-C | NCC[CH]CBr + N[C]=O | 84.6 |
| C-N | NCCC([C]=O)CBr + amino radical, [NH2] | 101.0 |
| N-H | [NH]CCC(CBr)C(N)=O + hydrogen atom, [H] | 100.3 |
| C-H | N[CH]CC(CBr)C(N)=O + hydrogen atom, [H] | 92.3 |
| C-H | NC[CH]C(CBr)C(N)=O + hydrogen atom, [H] | 98.9 |
| C-H | NCC[C](CBr)C(N)=O + hydrogen atom, [H] | 90.8 |
| C-H | NCCC([CH]Br)C(N)=O + hydrogen atom, [H] | 99.9 |
| N-H | [NH]C(=O)C(CBr)CCN + hydrogen atom, [H] | 114.8 |

OCC1CCCCO1:

| bond | radicals formed | bond dissociation enthalpy (kcal/mol) |
| --- | --- | --- |
| C-O | hydroxyl radical, [OH] + [CH2]C1CCCCO1 | 96.7 |
| C-C | [CH2]O + [CH]1CCCCO1 | 86.8 |
| O-H | [O]CC1CCCCO1 + hydrogen atom, [H] | 106.7 |
| C-H | O[CH]C1CCCCO1 + hydrogen atom, [H] | 95.3 |
| C-H | OC[C]1CCCCO1 + hydrogen atom, [H] | 96.2 |
| C-H | OCC1[CH]CCCO1 + hydrogen atom, [H] | 100.6 |
| C-H | OCC1C[CH]CCO1 + hydrogen atom, [H] | 99.1 |
| C-H | OCC1CC[CH]CO1 + hydrogen atom, [H] | 100.4 |
| C-H | OCC1CCC[CH]O1 + hydrogen atom, [H] | 96.5 |